## Calculated bond strengths (isolated molecules, 298.15 K, some bonds left out, machine-learned potential, ±2 kJ/mol)

### O=[N+]([O-])c1ccc(CC(Cl)[N+](=O)[O-])cc1

bond: radicals formed, bond dissociation enthalpy (kJ/mol)
C-N: O=[N+]([O-])c1ccc(C[CH]Cl)cc1 + O=[N+][O-], 228
C-C: [CH2]c1ccc([N+](=O)[O-])cc1 + O=[N+]([O-])[CH]Cl, 308
C-Cl: O=[N+]([O-])[CH]Cc1ccc([N+](=O)[O-])cc1 + [Cl] (chlorine atom), 323
C-H: O=[N+]([O-])c1ccc([CH]C(Cl)[N+](=O)[O-])cc1 + [H] (hydrogen atom), 378
C-H: O=[N+]([O-])[C](Cl)Cc1ccc([N+](=O)[O-])cc1 + [H] (hydrogen atom), 391
C-C: O=[N+]([O-])c1cc[c]cc1 + [CH2]C(Cl)[N+](=O)[O-], 436
C-H: O=[N+]([O-])c1c[c]c(CC(Cl)[N+](=O)[O-])cc1 + [H] (hydrogen atom), 478
C-H: O=[N+]([O-])c1[c]cc(CC(Cl)[N+](=O)[O-])cc1 + [H] (hydrogen atom), 485

### C#CCC(C=C)CCCC

C-C: C#C[CH2] + C=C[CH]CCCC, 269
C-C: C#CC[CH]C=C + [CH2]CCC, 316
C-H: C#CC[C](C=C)CCCC + [H] (hydrogen atom), 354
C-C: C#CCC(C=C)C[CH2] + [CH2]C (ethyl radical), 370
C-C: C#CCC(C=C)CC[CH2] + [CH3] (methyl radical), 374
C-H: C#C[CH]C(C=C)CCCC + [H] (hydrogen atom), 375
C-C: C#CCC([CH2])C=C + [CH2]CC, 375
C-H: C#CCC(C=C)CC[CH]C + [H] (hydrogen atom), 413
C-H: C#CCC(C=C)C[CH]CC + [H] (hydrogen atom), 414
C-H: C#CCC([CH]CCC)C=C + [H] (hydrogen atom), 415
C-C: C#CC[CH]CCCC + [CH]=C (vinyl radical), 421
C-H: C#CCC(C=C)CCC[CH2] + [H] (hydrogen atom), 424
C-H: C#CCC([C]=C)CCCC + [H] (hydrogen atom), 452
C-H: [CH]=CC(CC#C)CCCC + [H] (hydrogen atom), 465
C-C: [C]#C + [CH2]C(C=C)CCCC, 526
C-H: [C]#CCC(C=C)CCCC + [H] (hydrogen atom), 557

### CC(=O)Nc1nc(S(C)(=O)=O)co1

C-S: CC(=O)Nc1nc([S](=O)=O)co1 + [CH3] (methyl radical), 310
C-N: C[C]=O (acetyl radical) + CS(=O)(=O)c1coc([NH])n1, 335
C-S: CC(=O)Nc1n[c]co1 + C[S](=O)=O, 361
C-C: [CH3] (methyl radical) + CS(=O)(=O)c1coc(N[C]=O)n1, 381
N-H: CC(=O)[N]c1nc(S(C)(=O)=O)co1 + [H] (hydrogen atom), 405
C-H: [CH2]C(=O)Nc1nc(S(C)(=O)=O)co1 + [H] (hydrogen atom), 410
C-H: [CH2]S(=O)(=O)c1coc(NC(C)=O)n1 + [H] (hydrogen atom), 438
C-N: CC([NH])=O + CS(=O)(=O)c1co[c]n1, 498
C-H: CC(=O)Nc1nc(S(C)(=O)=O)[c]o1 + [H] (hydrogen atom), 521

### Fc1ccc2ccc(F)nc2c1

C-H: Fc1ccc2[c]cc(F)nc2c1 + [H] (hydrogen atom), 475
C-H: Fc1c[c]c2ccc(F)nc2c1 + [H] (hydrogen atom), 475
C-H: Fc1ccc2c[c]c(F)nc2c1 + [H] (hydrogen atom), 482
C-H: Fc1[c]cc2ccc(F)nc2c1 + [H] (hydrogen atom), 484
C-H: Fc1[c]c2nc(F)ccc2cc1 + [H] (hydrogen atom), 494
C-F: Fc1ccc2cc[c]nc2c1 + [F] (fluorine atom), 527
C-F: [F] (fluorine atom) + Fc1ccc2cc[c]cc2n1, 529

### COC(=O)c1cnc(C(=O)OC)nc1

C-O: COC(=O)c1cnc(C([O])=O)nc1 + [CH3] (methyl radical), 362
C-O: [CH3] (methyl radical) + COC(=O)c1ncc(C([O])=O)cn1, 378
C-C: COC(=O)c1cn[c]nc1 + CO[C]=O, 407
C-O: COC(=O)c1cnc([C]=O)nc1 + C[O] (methoxy radical), 411
C-H: [CH2]OC(=O)c1ncc(C(=O)OC)cn1 + [H] (hydrogen atom), 415
C-H: [CH2]OC(=O)c1cnc(C(=O)OC)nc1 + [H] (hydrogen atom), 417
C-O: C[O] (methoxy radical) + COC(=O)c1ncc([C]=O)cn1, 426
C-H: COC(=O)c1[c]nc(C(=O)OC)nc1 + [H] (hydrogen atom), 450
C-C: CO[C]=O + COC(=O)c1nc[c]cn1, 451

### CC(=O)C1CCN(C(C)=O)C1

C-C: C[C]=O (acetyl radical) + CC(=O)N1C[CH]CC1, 344
C-C: [CH3] (methyl radical) + CC(=O)N1CCC([C]=O)C1, 357
C-C: CC(=O)C1CCN([C]=O)C1 + [CH3] (methyl radical), 370
C-H: CC(=O)[C]1CCN(C(C)=O)C1 + [H] (hydrogen atom), 374
C-H: CC(=O)C1[CH]N(C(C)=O)CC1 + [H] (hydrogen atom), 379
C-N: CC(=O)C1CC[N]C1 + C[C]=O (acetyl radical), 381
C-H: CC(=O)C1C[CH]N(C(C)=O)C1 + [H] (hydrogen atom), 384
C-H: [CH2]C(=O)C1CCN(C(C)=O)C1 + [H] (hydrogen atom), 402
C-H: [CH2]C(=O)N1CCC(C(C)=O)C1 + [H] (hydrogen atom), 413
C-H: CC(=O)C1[CH]CN(C(C)=O)C1 + [H] (hydrogen atom), 413

### CC(C)CCCCS(C)(=O)=O

C-S: CC(C)CCCC[S](=O)=O + [CH3] (methyl radical), 300
C-S: [CH2]CCCC(C)C + C[S](=O)=O, 303
C-C: C[CH]C (isopropyl radical) + [CH2]CCCS(C)(=O)=O, 366
C-C: [CH3] (methyl radical) + C[CH]CCCCS(C)(=O)=O, 368
C-C: [CH2]CC(C)C + [CH2]CS(C)(=O)=O, 370
C-C: [CH2]C(C)C + [CH2]CCS(C)(=O)=O, 373
C-C: [CH2]CCC(C)C + [CH2]S(C)(=O)=O, 388
C-H: C[C](C)CCCCS(C)(=O)=O + [H] (hydrogen atom), 404
C-H: CC(C)CC[CH]CS(C)(=O)=O + [H] (hydrogen atom), 409
C-H: CC(C)[CH]CCCS(C)(=O)=O + [H] (hydrogen atom), 413
C-H: CC(C)C[CH]CCS(C)(=O)=O + [H] (hydrogen atom), 414
C-H: CC(C)CCC[CH]S(C)(=O)=O + [H] (hydrogen atom), 416
C-H: [CH2]C(C)CCCCS(C)(=O)=O + [H] (hydrogen atom), 425
C-H: [CH2]S(=O)(=O)CCCCC(C)C + [H] (hydrogen atom), 437

### COC1CC(c2ccccc2)CCC1=O

C-O: C[O] (methoxy radical) + O=C1[CH]CC(c2ccccc2)CC1, 323
C-H: CO[C]1CC(c2ccccc2)CCC1=O + [H] (hydrogen atom), 346
C-O: [CH3] (methyl radical) + [O]C1CC(c2ccccc2)CCC1=O, 360
C-H: COC1C[C](c2ccccc2)CCC1=O + [H] (hydrogen atom), 372
C-H: COC1CC(c2ccccc2)C[CH]C1=O + [H] (hydrogen atom), 384
C-H: [CH2]OC1CC(c2ccccc2)CCC1=O + [H] (hydrogen atom), 404
C-H: COC1CC(c2ccccc2)[CH]CC1=O + [H] (hydrogen atom), 413
C-H: COC1[CH]C(c2ccccc2)CCC1=O + [H] (hydrogen atom), 419
C-C: COC1C[CH]CCC1=O + [c]1ccccc1 (phenyl radical), 428
C-H: COC1CC(c2c[c]ccc2)CCC1=O + [H] (hydrogen atom), 471
C-H: COC1CC(c2[c]cccc2)CCC1=O + [H] (hydrogen atom), 471
C-H: COC1CC(c2cc[c]cc2)CCC1=O + [H] (hydrogen atom), 473